Conformers of C=CCC[SiH2]C(=C)C (calculated, isolated molecules, atoms numbered as in the SMILES, hydrogens last, ±0.1 kcal/mol):

conformer	shape	relative energy (kcal/mol)
1	C1-C2-C3-C4 -120°; C2-C3-C4-Si5 177°; C3-C4-Si5-C6 -58°; C4-Si5-C6-C7 121°	0.00
2	C1-C2-C3-C4 -1°; C2-C3-C4-Si5 179°; C3-C4-Si5-C6 -59°; C4-Si5-C6-C7 120°	0.04
3	C1-C2-C3-C4 118°; C2-C3-C4-Si5 178°; C3-C4-Si5-C6 -58°; C4-Si5-C6-C7 120°	0.07
4	C1-C2-C3-C4 120°; C2-C3-C4-Si5 -65°; C3-C4-Si5-C6 -51°; C4-Si5-C6-C7 119°	0.11
5	C1-C2-C3-C4 118°; C2-C3-C4-Si5 180°; C3-C4-Si5-C6 178°; C4-Si5-C6-C7 120°	0.43